## Calculated geometry (gas phase, Å, at the energy minimum)

49
C16H27N3O2Si
C -3.793 -0.571 2.883
H -4.952 -2.323 3.239
H -2.774 -2.228 -1.022
N -3.119 -2.894 2.310
H -2.465 1.089 2.624
N 3.485 -2.147 -2.616
H 1.194 4.031 -1.409
H 0.636 -0.979 0.352
C -1.475 -0.564 1.762
H -2.999 -0.121 0.258
C 3.581 -0.970 -2.059
H -4.367 -0.028 3.636
H 5.336 1.452 -1.230
N -1.070 -0.222 -0.569
H 0.378 -1.447 -2.126
H -4.304 -0.384 1.936
C 0.106 -0.021 0.274
H -3.491 -2.217 4.224
C 2.209 3.943 -1.021
H 3.637 1.485 -3.854
H -1.073 -1.527 2.082
H 3.768 3.243 -3.825
C 2.021 0.892 -1.105
H -1.358 0.691 -0.901
H -3.158 -3.848 2.634
C 4.756 2.299 -0.866
C 2.312 -0.415 -1.712
C -2.386 0.018 2.828
O -0.390 0.340 1.551
C -2.446 -2.187 0.019
H -1.529 -2.779 0.090
H 2.162 3.990 0.068
H -1.900 -0.083 3.800
H 4.563 -0.554 -1.903
H -4.462 -2.290 0.791
Si 3.045 2.386 -1.619
H -3.694 -3.838 0.529
C 3.171 2.398 -3.481
H 2.183 2.475 -3.937
H 0.798 2.033 0.184
O 2.120 -2.415 -2.675
H 4.699 2.224 0.221
H 5.315 3.204 -1.109
C 1.453 -1.385 -2.139
C 1.012 1.053 -0.228
C -2.105 -0.742 0.355
H 2.773 4.813 -1.363
C -3.887 -2.051 3.220
C -3.514 -2.829 0.901
SMILES: C[Si](C)(C)/C(=C/[C@@H]1N[C@H]2CCNCCC[C@@H]2O1)c1cnoc1

49
C16H27N3O2Si
H 0.046 -1.698 0.599
H 2.265 -2.439 1.472
C -0.494 -0.535 -1.687
C -0.376 -0.025 1.900
H 3.757 -1.777 0.813
O -1.819 -0.906 0.234
C 0.606 1.051 3.816
N 0.888 2.601 5.460
H 3.591 0.682 4.117
C 3.152 1.442 0.967
H -3.830 -0.244 -0.778
C -0.583 -0.284 -4.201
H -0.182 1.009 -0.391
H -2.819 0.758 -4.296
H -2.849 0.930 -1.611
N 0.138 0.048 -0.497
H 0.260 -0.958 -4.364
N -1.796 -1.088 -4.220
C -0.451 -0.721 0.577
H -0.883 -0.050 5.064
H -1.346 0.235 2.315
H 2.005 2.827 3.751
C 2.693 -1.577 0.958
C -0.195 0.755 4.873
H 3.074 2.381 1.517
C 3.562 -0.218 3.503
H 0.064 -1.444 -1.929
C 0.753 0.334 2.535
C -0.399 0.415 -2.865
Si 2.527 -0.011 1.960
C -1.912 -0.975 -1.199
H -4.758 0.015 -2.958
H -1.790 -1.678 -5.037
H 4.202 1.298 0.707
H 3.178 -1.028 4.125
H 4.589 -0.468 3.229
C 1.270 2.230 4.267
H -2.088 -2.011 -1.495
H 2.580 1.536 0.044
H -4.073 -1.596 -2.828
H 0.590 0.878 -2.851
H -3.672 -0.590 -5.018
H -1.123 1.225 -2.755
O -0.049 1.655 5.859
C -3.817 -0.536 -2.888
H 2.230 -1.482 -0.023
C -3.117 -0.130 -1.595
C -3.037 -0.309 -4.175
H -0.564 0.468 -5.002
SMILES: C[Si](C)(C)/C(=C\[C@@H]1N[C@@H]2CCNCCC[C@@H]2O1)c1cnoc1

43
C15H20ClN3O3Si
C 0.231 1.734 -0.071
C 0.995 -2.481 -0.129
H 1.014 -0.564 -3.034
N 3.858 -0.831 1.753
C 3.166 -1.607 0.915
H -2.237 1.455 2.143
H -0.064 -2.343 0.099
H 0.205 -3.764 -1.977
H 2.134 -4.049 -0.209
H -4.667 0.288 -1.144
C 0.926 -0.655 -1.949
H 1.738 -0.098 -1.498
O 1.218 -3.870 0.032
O 0.181 -2.866 -2.334
H 3.760 -2.255 0.286
C -3.614 0.087 -1.349
H -2.626 -0.224 1.733
H 3.749 0.610 3.215
C 1.772 -1.608 0.824
H -0.007 -0.743 1.668
Si -2.562 1.210 -0.291
H -2.766 3.224 -1.713
N -0.023 2.539 0.915
Cl 2.789 -2.593 -2.197
C 3.165 -0.014 2.550
H 1.265 0.728 3.229
H -1.246 -0.744 -1.933
C -2.854 0.820 1.510
H -3.437 -0.969 -1.140
O 1.540 1.802 -0.450
C 1.105 -2.128 -1.625
C -2.963 2.989 -0.666
C 1.778 0.052 2.561
N 1.176 3.177 1.237
H -4.018 3.188 -0.472
H -2.369 3.658 -0.045
H -3.448 0.256 -2.414
C -0.746 0.866 -0.714
H -3.901 0.990 1.769
C 1.076 -0.764 1.686
C 2.045 2.709 0.413
C -0.426 -0.164 -1.524
H 3.089 2.952 0.338
SMILES: C[Si](C)(C)/C(=C/C[C@@](O)(Cl)[C@@H](O)c1cccnc1)c1nnco1

43
C15H20ClN3O3Si
H -1.186 2.930 3.978
H -1.767 -1.300 4.150
C -0.695 1.190 1.228
C -0.986 -0.314 -2.018
H -0.980 1.754 -1.467
C 0.925 0.444 3.687
Cl -1.392 0.039 -3.748
C 1.851 -4.008 -3.824
C -1.423 0.560 0.285
H 1.483 1.380 3.660
H -1.783 1.679 5.069
H 0.737 -3.029 -0.942
H -2.053 -0.259 0.610
C 0.551 -0.480 -1.893
H -1.335 -2.202 -2.118
N 1.728 3.585 0.036
H 0.906 0.100 4.722
H 1.234 1.318 -1.677
C 1.488 -1.645 -3.928
C 1.039 -1.708 -2.611
C -1.745 -0.945 3.118
H -2.564 0.969 -1.445
C 1.049 -2.948 -1.978
C 0.229 2.263 0.878
H -1.273 -1.717 2.510
O 1.233 0.641 -2.376
H -2.779 -0.835 2.789
H 1.682 4.924 1.682
C -1.512 0.851 -1.183
C 1.902 -2.816 -4.542
Si -0.812 0.666 3.041
O 0.416 3.267 1.780
H 2.164 -4.937 -4.282
C -1.708 1.975 4.022
H 2.259 -2.814 -5.562
N 0.995 2.413 -0.158
N 1.438 -4.088 -2.559
H 1.516 -0.694 -4.437
O -1.658 -1.454 -1.602
H 0.724 -0.617 -0.817
H -2.719 2.123 3.642
C 1.350 4.036 1.177
H 1.473 -0.294 3.100
SMILES: C[Si](C)(C)/C(=C/C[C@@](O)(Cl)[C@H](O)c1cccnc1)c1nnco1

43
C15H20ClN3O3Si
C 1.326 -2.684 0.858
H -1.442 0.633 0.518
Si -0.389 -2.277 0.248
H -2.271 -3.566 -0.710
O 0.269 4.217 -0.622
C 0.142 2.838 -0.327
C 0.496 -1.699 -2.380
N 1.678 -2.967 -3.677
N 0.875 2.990 3.386
C -1.589 0.923 -0.516
H -2.649 0.796 -0.749
C 0.624 2.457 1.049
H -1.421 -4.493 0.525
C -0.248 -1.121 -1.261
O -1.605 2.796 -1.946
H 1.263 -3.293 1.762
Cl -2.404 3.286 0.514
C 1.478 1.811 3.559
H -0.631 0.570 -2.439
H -2.377 -1.251 1.375
H 1.892 -1.785 1.103
H -0.016 4.257 2.053
C 0.464 3.292 2.155
N 1.101 -2.845 -2.408
H 1.801 1.586 4.567
H -0.314 4.698 -0.025
C -1.283 -3.811 -0.316
C 1.702 0.909 2.528
H 1.627 -1.600 -5.299
H 1.878 -3.240 0.102
C -1.361 -1.527 1.658
C -0.771 0.105 -1.468
H -0.720 -4.329 -1.091
H -1.199 3.663 -2.078
O 0.629 -1.027 -3.561
C 1.272 1.243 1.251
H 2.206 -0.027 2.722
H -0.874 -0.660 2.105
H 0.769 2.331 -1.063
H -1.435 -2.292 2.434
H 1.440 0.571 0.418
C 1.369 -1.885 -4.296
C -1.301 2.407 -0.661
SMILES: C[Si](C)(C)/C(=C\C[C@@](O)(Cl)[C@@H](O)c1cccnc1)c1nnco1